**Electron affinities of radicals (calculated, gas phase, 298.15 K, ±0.4 kcal/mol)**

{"radical": "C=C[N]C(O)C=C", "anion": "C=C[N-]C(O)C=C", "electron_affinity_kcal_per_mol": 40.1}
{"radical": "C=CNC([O])C=C", "anion": "C=CNC([O-])C=C", "electron_affinity_kcal_per_mol": 57.8}
{"radical": "C=CC(OC#N)B([O])O", "anion": "C=CC(OC#N)B([O-])O", "electron_affinity_kcal_per_mol": 89.1}